Vibrations, computed (gas phase, harmonic)

**CC[C@@H]1CC[C@H](NC(C)=O)OC1, C9H17NO2**

Harmonic vibrations (cm^-1): 46, 65, 66, 107, 151, 160, 194, 228, 240, 277, 348, 368, 422, 436, 465, 513, 520, 543, 605, 621, 705, 770, 824, 852, 884, 904, 941, 954, 989, 1021, 1036, 1062, 1066, 1070, 1084, 1130, 1143, 1179, 1202, 1228, 1260, 1290, 1313, 1320, 1336, 1348, 1357, 1386, 1392, 1401, 1404, 1418, 1420, 1427, 1485, 1486, 1488, 1494, 1495, 1502, 1508, 1514, 1517, 1760, 2994, 3002, 3014, 3023, 3039, 3053, 3054, 3059, 3087, 3102, 3105, 3106, 3112, 3120, 3129, 3177, 3609
Zero-point energy: 679 kJ/mol
Entropy at 298.15 K (vibrations below 60 cm^-1 counted as 60): 466.0 J/(mol K)
Rotational constants (GHz): 1.944, 0.466, 0.456

**COCc1ccnc(CO)n1, C7H10N2O2**

Harmonic vibrations (cm^-1): 45, 65, 81, 125, 179, 199, 231, 241, 319, 368, 411, 426, 502, 564, 637, 657, 762, 788, 857, 923, 1006, 1014, 1027, 1041, 1048, 1117, 1128, 1170, 1189, 1216, 1242, 1258, 1260, 1284, 1318, 1327, 1388, 1422, 1480, 1487, 1497, 1502, 1502, 1512, 1520, 1613, 1638, 2992, 3003, 3027, 3028, 3061, 3062, 3149, 3184, 3243, 3725
Zero-point energy: 449 kJ/mol
Entropy at 298.15 K (vibrations below 60 cm^-1 counted as 60): 431.1 J/(mol K)
Rotational constants (GHz): 3.429, 0.521, 0.456

**Br[C@@H](CC1CC1)[C@H]1CO1, C7H11BrO**

Harmonic vibrations (cm^-1): 55, 66, 96, 120, 159, 256, 299, 300, 370, 448, 500, 653, 784, 814, 833, 847, 877, 912, 937, 963, 1004, 1050, 1076, 1080, 1107, 1131, 1140, 1155, 1163, 1189, 1204, 1212, 1230, 1262, 1284, 1298, 1371, 1432, 1461, 1473, 1480, 1520, 1536, 3020, 3071, 3107, 3117, 3140, 3141, 3147, 3176, 3215, 3228, 3242
Zero-point energy: 441 kJ/mol
Entropy at 298.15 K (vibrations below 60 cm^-1 counted as 60): 418.3 J/(mol K)
Rotational constants (GHz): 1.242, 0.817, 0.536